Bond lengths and angles (calculated, isolated molecules, atoms numbered as in the SMILES, hydrogens last)

O=C(NCF)c1cccc(F)c1:

bond     length (Å)
O1=C2    1.214
C2-N3    1.372
N3-C4    1.414
C4-F5    1.388
C2-C6    1.496
C6:C7    1.394
C7:C8    1.391
C8:C9    1.389
C9:C10   1.385
C10-F11  1.340
C10:C12  1.380
C12:C6   1.393

angle        value (degrees)
O1-C2-N3     122.4
O1-C2-C6     121.9
N3-C2-C6     115.7
C2-N3-C4     121.6
N3-C4-F5     110.9
C2-C6-C7     123.1
C2-C6-C12    116.7
C7-C6-C12    120.1
C6-C7-C8     120.0
C7-C8-C9     120.4
C8-C9-C10    118.4
C9-C10-F11   118.6
C9-C10-C12   122.6
F11-C10-C12  118.9

CO[SiH2][SiH3]:

bond     length (Å)
C1-O2    1.418
O2-Si3   1.641
Si3-Si4  2.324

angle       value (degrees)
C1-O2-Si3   121.0
O2-Si3-Si4  107.2

CC[P@@](C)c1c(S(C)(=O)=O)c(SC)c2ccccc2c1[N+](=O)[O-]:

bond     length (Å)
C1-C2    1.526
C2-P3    1.841
P3-C4    1.841
P3-C5    1.869
C5:C6    1.441
C6-S7    1.803
S7-C8    1.760
S7=O9    1.435
S7=O10   1.431
C6:C11   1.384
C11-S12  1.776
S12-C13  1.806
C11:C14  1.433
C14:C15  1.416
C15:C16  1.371
C16:C17  1.409
C17:C18  1.371
C18:C19  1.417
C19:C20  1.420
C20-N21  1.470
N21=O22  1.222
N21-O23  1.222
C20:C5   1.372
C19:C14  1.416

angle      value (degrees)
C1-C2-P3   110.0
C2-P3-C4   100.2
C2-P3-C5   104.8
C4-P3-C5   104.3
P3-C5-C6   118.0
P3-C5-C20  125.5
C6-C5-C20  114.9
C5-C6-S7   117.6
C5-C6-C11  122.4
S7-C6-C11  119.7
C6-S7-C8   105.5
C6-S7-O9   106.3
C6-S7-O10  109.0
C8-S7-O9   108.5

C[C@@H](CCCO)c1cccc(O)c1:

bond     length (Å)
C1-C2    1.528
C2-C3    1.531
C3-C4    1.525
C4-C5    1.513
C5-O6    1.424
C2-C7    1.511
C7:C8    1.395
C8:C9    1.390
C9:C10   1.389
C10:C11  1.391
C11-O12  1.366
C11:C13  1.389
C13:C7   1.394

angle        value (degrees)
C1-C2-C3     110.1
C1-C2-C7     110.8
C3-C2-C7     112.6
C2-C3-C4     114.8
C3-C4-C5     113.7
C4-C5-O6     108.2
C2-C7-C8     120.7
C2-C7-C13    120.5
C8-C7-C13    118.8
C7-C8-C9     120.5
C8-C9-C10    120.5
C9-C10-C11   119.1
C10-C11-O12  122.3
C10-C11-C13  120.6